## Conformers of O=C(O)N1CC[C@@H]2[C@H](N[C@@H]3CN3)CN[C@@H]21, computed (gas phase, atoms numbered as in the SMILES, hydrogens last, ±0.1 kcal/mol)

| conformer | shape | relative energy (kcal/mol) |
| --- | --- | --- |
| 1 | O1-C2-O3-H16 0°; O1-C2-N4-C5 169°; C7-C8-N9-C10 166°; C8-N9-C10-C11 -86° | 0.00 |
| 2 | O1-C2-O3-H16 1°; O1-C2-N4-C5 175°; C7-C8-N9-C10 84°; C8-N9-C10-C11 143° | 0.41 |
| 3 | O1-C2-O3-H16 -1°; O1-C2-N4-C5 9°; C7-C8-N9-C10 72°; C8-N9-C10-C11 143° | 0.58 |
| 4 | O1-C2-O3-H16 1°; O1-C2-N4-C5 175°; C7-C8-N9-C10 168°; C8-N9-C10-C11 148° | 0.62 |
| 5 | O1-C2-O3-H16 0°; O1-C2-N4-C5 10°; C7-C8-N9-C10 177°; C8-N9-C10-C11 163° | 0.97 |